# Conformers of C[Si](C)(C)[C@@H]1C[C@H](SCBr)[C@](Cl)(C(=O)Oc2cnc[nH]2)O1 (calculated, gas phase, atoms numbered as in the SMILES, hydrogens last, ±0.1 kcal/mol)

conformer: shape | ΔE (kcal/mol)
1: C1-Si2-C5-C6 177°; C6-C7-S8-C9 168°; C7-S8-C9-Br10 -67°; C7-C11-C13-O14 100°; C11-C13-O15-C16 173°; hydrogen bond N20-H···O14 2.08 Å | 0.00
2: C1-Si2-C5-C6 176°; C6-C7-S8-C9 145°; C7-S8-C9-Br10 -67°; C7-C11-C13-O14 50°; C11-C13-O15-C16 179°; hydrogen bond N20-H···O14 2.08 Å | 0.15
3: C1-Si2-C5-C6 55°; C6-C7-S8-C9 146°; C7-S8-C9-Br10 -67°; C7-C11-C13-O14 47°; C11-C13-O15-C16 -180° | 0.90
4: C1-Si2-C5-C6 -61°; C6-C7-S8-C9 169°; C7-S8-C9-Br10 -67°; C7-C11-C13-O14 99°; C11-C13-O15-C16 174° | 1.22
5: C1-Si2-C5-C6 -65°; C6-C7-S8-C9 49°; C7-S8-C9-Br10 64°; C7-C11-C13-O14 102°; C11-C13-O15-C16 173°; hydrogen bond N20-H···O14 2.07 Å | 3.34